# Calculated bonds broken and formed (gas phase, 298.15 K, bond dissociation enthalpies in kJ/mol, ±2 kJ/mol)

COC1CNNC1 + ClCl (chlorine) -> Cl (hydrogen chloride) + ClCOC1CNNC1
Broken: H-C in COC1CNNC1 405.4, Cl-Cl in ClCl (chlorine) 242.0
Formed: H-Cl in Cl (hydrogen chloride) 431.1, C-Cl in ClCOC1CNNC1 361.0
ΔH = 647.4 - 792.1 = -144.7 kJ/mol